Conformers of O=C(O)CCC(=O)C(=O)Cc1ccccc1 (computed, gas phase, atoms numbered as in the SMILES, hydrogens last, from a machine-learned potential, ±0.4 kJ/mol)

conformer	shape	ΔE (kJ/mol)
1	O1-C2-O3-H17 0°; O1-C2-C4-C5 -10°; C2-C4-C5-C6 -67°; C4-C5-C6-O7 -8°; C5-C6-C8-O9 20°	0.0
2	O1-C2-O3-H17 6°; O1-C2-C4-C5 -156°; C2-C4-C5-C6 55°; C4-C5-C6-O7 40°; C5-C6-C8-O9 -25°	0.7
3	O1-C2-O3-H17 -1°; O1-C2-C4-C5 -7°; C2-C4-C5-C6 62°; C4-C5-C6-O7 41°; C5-C6-C8-O9 -17°	4.0
4	O1-C2-O3-H17 0°; O1-C2-C4-C5 0°; C2-C4-C5-C6 179°; C4-C5-C6-O7 1°; C5-C6-C8-O9 -14°	4.3
5	O1-C2-O3-H17 0°; O1-C2-C4-C5 7°; C2-C4-C5-C6 66°; C4-C5-C6-O7 15°; C5-C6-C8-O9 -8°	4.4